**Computed conformers of ClCc1ccc(C2CC2)[nH]1 (isolated molecules, atoms numbered as in the SMILES, hydrogens last, machine-learned potential, ±0.004 eV)**

conformer: shape, ΔE (eV)
1: Cl1-C2-C3-C4 118°; C5-C6-C7-C8 -100°, 0.000
2: Cl1-C2-C3-C4 -122°; C5-C6-C7-C8 -36°, 0.006
3: Cl1-C2-C3-C4 125°; C5-C6-C7-C8 146°, 0.034